# Computed bonds broken and formed (gas phase, 298.15 K, bond dissociation enthalpies in kcal/mol, ±0.4 kcal/mol)

CC(O)C(C)(C)C + methane, C → ethane, CC + CC(C)C(C)O: ΔH 4.4 kcal/mol
  broken: C-C in CC(O)C(C)(C)C 86.1, C-H in methane, C 104.7
  formed: C-C in ethane, CC 90.0, C-H in CC(C)C(C)O 96.4

C=CCS + ammonia, N → C=CN + methanethiol, CS: ΔH 4.9 kcal/mol
  broken: C-C in C=CCS 94.6, N-H in ammonia, N 107.2
  formed: C-N in C=CN 102.1, C-H in methanethiol, CS 94.8